Bonds broken and formed (calculated, gas phase, 298.15 K, bond dissociation enthalpies in kJ/mol, machine-learned potential, ±2 kJ/mol)

CN(C)CC(O)CF + O -> CN(C)C(O)C(O)CF + [H][H]
Broken: C-H in CN(C)CC(O)CF 391, O-H in O 496
Formed: C-O in CN(C)C(O)C(O)CF 391, H-H in [H][H] 435
ΔH = 887 - 826 = 61 kJ/mol

COC(=O)c1coc(C)n1 + [H][H] -> C + COC(=O)c1cocn1
Broken: C-C in COC(=O)c1coc(C)n1 479, H-H in [H][H] 435
Formed: C-H in C 438, C-H in COC(=O)c1cocn1 500
ΔH = 914 - 938 = -24 kJ/mol

Fc1cccc(C=CCC2CC2)c1 + O -> OC=CCC1CC1 + Fc1ccccc1
Broken: C-C in Fc1cccc(C=CCC2CC2)c1 490, O-H in O 496
Formed: C-O in OC=CCC1CC1 457, C-H in Fc1ccccc1 473
ΔH = 986 - 930 = 56 kJ/mol